Computed vibrations (isolated molecules, harmonic)

**C#CCC(=O)Cc1cccs1, C9H8OS**

Frequencies (harmonic, cm-1): 28, 42, 63, 90, 133, 250, 285, 321, 364, 443, 470, 514, 574, 576, 636, 646, 660, 700, 713, 759, 789, 845, 869, 917, 945, 954, 984, 1060, 1095, 1126, 1179, 1208, 1261, 1290, 1309, 1316, 1396, 1456, 1466, 1480, 1579, 1780, 2177, 3046, 3063, 3122, 3126, 3211, 3226, 3256, 3461
Zero-point energy: 372.4 kJ/mol
Entropy at 298.15 K (vibrations below 60 cm^-1 counted as 60): 434.9 J/(mol K)
Rotational constants (GHz): 1.529, 0.729, 0.553

**N#Cc1ccc(C(N)=O)nn1, C6H4N4O**

Frequencies (harmonic, cm-1): 72, 77, 131, 212, 231, 331, 337, 377, 407, 471, 545, 565, 566, 632, 659, 686, 735, 813, 832, 889, 1021, 1061, 1101, 1103, 1170, 1184, 1236, 1346, 1411, 1459, 1591, 1609, 1624, 1774, 2293, 3217, 3233, 3593, 3740
Zero-point energy: 265.2 kJ/mol
Entropy at 298.15 K (vibrations below 60 cm^-1 counted as 60): 396.9 J/(mol K)
Rotational constants (GHz): 3.904, 0.615, 0.531

**C1CO[C@@H]2CCN[C@H]2OC1, C7H13NO2**

Frequencies (harmonic, cm-1): 42, 113, 164, 186, 299, 339, 354, 381, 458, 537, 554, 603, 661, 787, 818, 855, 894, 940, 950, 973, 991, 1067, 1068, 1080, 1101, 1125, 1152, 1161, 1185, 1199, 1221, 1265, 1270, 1277, 1288, 1313, 1324, 1334, 1373, 1394, 1398, 1414, 1419, 1430, 1458, 1484, 1502, 1503, 1519, 1540, 2883, 2999, 3001, 3007, 3040, 3044, 3079, 3082, 3094, 3100, 3110, 3136, 3558
Zero-point energy: 537.7 kJ/mol
Entropy at 298.15 K (vibrations below 60 cm^-1 counted as 60): 385.4 J/(mol K)
Rotational constants (GHz): 2.384, 1.197, 0.858

**C#C[C@@H]1C[C@H](S)OC1=O, C6H6O2S**

Frequencies (harmonic, cm-1): 67, 104, 127, 216, 238, 266, 362, 394, 477, 495, 586, 610, 662, 664, 708, 814, 826, 907, 959, 1003, 1037, 1084, 1114, 1164, 1202, 1265, 1294, 1326, 1359, 1376, 1498, 1867, 2190, 2712, 3036, 3071, 3087, 3150, 3466
Zero-point energy: 279.8 kJ/mol
Entropy at 298.15 K (vibrations below 60 cm^-1 counted as 60): 389.1 J/(mol K)
Rotational constants (GHz): 2.682, 0.895, 0.726

**NC(=O)[C@@H](Br)CCc1ccc(Cl)cc1, C10H11BrClNO**

Frequencies (harmonic, cm-1): 22, 26, 37, 40, 111, 123, 197, 220, 265, 291, 307, 328, 357, 371, 384, 415, 445, 534, 547, 614, 638, 643, 660, 729, 734, 800, 826, 843, 864, 927, 965, 973, 982, 1024, 1036, 1097, 1108, 1120, 1122, 1162, 1198, 1216, 1234, 1256, 1310, 1315, 1335, 1371, 1389, 1396, 1440, 1480, 1497, 1532, 1617, 1621, 1647, 1755, 3044, 3052, 3092, 3104, 3118, 3175, 3180, 3211, 3212, 3601, 3739
Zero-point energy: 508.6 kJ/mol
Entropy at 298.15 K (vibrations below 60 cm^-1 counted as 60): 503.8 J/(mol K)
Rotational constants (GHz): 0.807, 0.213, 0.199

**NC(=O)[C@@H]1C=C1C=O, C5H5NO2**

Frequencies (harmonic, cm-1): 45, 71, 132, 199, 250, 316, 350, 425, 556, 579, 643, 702, 734, 822, 879, 970, 999, 1040, 1067, 1101, 1215, 1294, 1404, 1422, 1630, 1732, 1769, 1805, 2985, 3109, 3305, 3603, 3738
Zero-point energy: 244.6 kJ/mol
Entropy at 298.15 K (vibrations below 60 cm^-1 counted as 60): 376.6 J/(mol K)
Rotational constants (GHz): 3.611, 1.384, 1.223